Bonds broken and formed, calculated (gas phase, 298.15 K, bond dissociation enthalpies in kJ/mol, from a machine-learned potential, ±3 kJ/mol):

O=C(O)Cc1ccc(CC(=O)O)cc1 + chlorine, ClCl -> hydrogen chloride, Cl + O=C(O)Cc1ccc(C(Cl)C(=O)O)cc1: ΔH -104.2 kJ/mol
  broken: H-C in O=C(O)Cc1ccc(CC(=O)O)cc1 350.6, Cl-Cl in chlorine, ClCl 242.0
  formed: H-Cl in hydrogen chloride, Cl 431.1, C-Cl in O=C(O)Cc1ccc(C(Cl)C(=O)O)cc1 265.7